Heats of reaction (calculated, isolated molecules, 298.15 K, from a machine-learned potential, ±0.7 kcal/mol)

reaction: type; heat of reaction (kcal/mol)
CCC1CCOC1 + ClCl -> CCC1COCC1Cl + Cl: chlorination of a saturated carbon; -30.6
CCC1CCOC1 + C -> CC + CC1CCOC1: exchange of groups with methane; 2.6
CC(C)c1cc2cccc(C(C)(C)C)c2[nH]1 + ClCl -> CC(C)(C)c1cccc2cc(C(C)(C)Cl)[nH]c12 + Cl: chlorination of a saturated carbon; -32.9
CC(C)c1cc2cccc(C(C)(C)C)c2[nH]1 + ClCl -> CC(C)c1cc2c(Cl)ccc(C(C)(C)C)c2[nH]1 + Cl: chlorination of the aromatic ring; -30.7
O=[N+]([O-])c1ccc(-c2cnc[nH]2)cc1 + 3 [H][H] -> Nc1ccc(-c2cnc[nH]2)cc1 + 2 O: reduction of the nitro group with hydrogen; -109.5
O=[N+]([O-])c1ccc(-c2cnc[nH]2)cc1 + O[N+](=O)[O-] -> O=[N+]([O-])c1ccc(-c2cnc[nH]2)c([N+](=O)[O-])c1 + O: nitration of the aromatic ring with nitric acid; -24.3
C=COC(C=C)C1CO1 + BrBr -> C=CC(OC(Br)CBr)C1CO1: addition of bromine to the C=C bond; -29.7
C=COC(C=C)C1CO1 + O -> C=COC(C(C)O)C1CO1: addition of water to the C=C bond; -14.3